Geometry (computed, gas phase, Å, at the energy minimum):

**NS(=O)(=O)[C@H]1CC[C@H]1C#Cc1cccnn1, C10H11N3O2S**

Rotational constants (GHz): 1.055, 0.286, 0.241

27
NS(=O)(=O)[C@H]1CC[C@H]1C#Cc1cccnn1
N 0.0312 -0.2831 -2.2075
S -0.6511 1.1750 -1.9751
O -0.9275 1.7171 -3.2700
O -1.6769 1.0959 -0.9813
C 0.6661 2.1580 -1.3008
C 0.1367 3.5368 -0.8370
C 0.1425 3.0323 0.6219
C 1.0587 1.8604 0.1805
C 0.8120 0.5311 0.6999
C 0.5289 -0.5983 1.0217
C 0.0946 -1.9517 1.1481
C 0.0819 -2.6445 2.3630
C -0.3740 -3.9412 2.3371
C -0.7792 -4.4542 1.1063
N -0.7484 -3.7571 -0.0267
N -0.3135 -2.5039 -0.0067
H -0.0677 -0.5759 -3.1675
H -0.2084 -0.9986 -1.5217
H 1.4674 2.1328 -2.0342
H 0.8771 4.3123 -1.0192
H -0.8188 3.8460 -1.2507
H -0.8347 2.6651 0.9198
H 0.5469 3.6934 1.3831
H 2.1079 2.1260 0.3113
H 0.4166 -2.1615 3.2684
H -0.4207 -4.5473 3.2294
H -1.1476 -5.4650 1.0078

**COC/C=C\C(=O)CC(F)(F)F, C7H9F3O2**

Rotational constants (GHz): 2.545, 0.345, 0.334

21
COC/C=C\C(=O)CC(F)(F)F
C 2.4243 0.8222 -3.1586
O 1.0645 0.7692 -2.7939
C 0.9189 0.5430 -1.4094
C -0.5424 0.4884 -1.1187
C -1.1166 0.2702 0.0734
C -0.3366 0.0493 1.3013
O 0.8791 0.0772 1.3233
C -1.1041 -0.2017 2.5931
C -1.7554 -1.5606 2.6374
F -2.2920 -1.7908 3.8397
F -0.8788 -2.5374 2.3948
F -2.7405 -1.6789 1.7370
H 2.9425 1.6282 -2.6305
H 2.4662 1.0084 -4.2273
H 2.9289 -0.1225 -2.9356
H 1.3989 1.3398 -0.8292
H 1.4083 -0.3907 -1.1085
H -1.1759 0.6443 -1.9835
H -2.1942 0.2473 0.1501
H -1.8923 0.5387 2.7246
H -0.4027 -0.1434 3.4205

**NC(=O)c1cnccn1, C5H5N3O**

Rotational constants (GHz): 3.975, 1.308, 0.984

14
NC(=O)c1cnccn1
N 1.8116 -1.8015 -0.0162
C 0.6743 -1.5336 -0.6882
O 0.2163 -2.2230 -1.5808
C -0.0206 -0.2785 -0.2397
C -1.2124 0.1028 -0.8515
N -1.8687 1.2034 -0.4850
C -1.3151 1.9132 0.4993
C -0.1241 1.5351 1.1089
N 0.5317 0.4353 0.7428
H 2.1218 -1.1694 0.6990
H 2.3387 -2.6180 -0.2602
H -1.6266 -0.5016 -1.6450
H -1.8340 2.8090 0.8119
H 0.3071 2.1268 1.9046

**O=C[C@H](Oc1nc2[nH]cnc2cc1C(F)F)c1cnnnc1, C12H8F2N6O2**

Rotational constants (GHz): 0.523, 0.179, 0.140

30
O=C[C@H](Oc1nc2[nH]cnc2cc1C(F)F)c1cnnnc1
O 0.9443 2.8880 -1.4292
C 0.9111 2.0178 -0.6011
C 1.1859 0.5554 -0.9451
O 0.7620 -0.2977 0.1034
C -0.5655 -0.3308 0.3448
N -1.3527 0.4558 -0.3599
C -2.6436 0.3575 -0.0364
N -3.6933 1.0398 -0.5835
C -4.8198 0.6048 0.0730
N -4.5788 -0.2943 0.9880
C -3.2073 -0.4685 0.9390
C -2.3425 -1.2865 1.6645
C -0.9959 -1.2181 1.3632
C -0.0197 -2.0655 2.1123
F 0.9035 -1.3015 2.7546
F 0.6686 -2.8853 1.2752
C 2.6642 0.3395 -1.1180
C 3.4109 -0.5141 -0.3271
N 4.7278 -0.6707 -0.5071
N 5.3493 -0.0010 -1.4580
N 4.6965 0.8321 -2.2547
C 3.3847 1.0066 -2.0958
H 0.7294 2.2164 0.4689
H 0.6539 0.3294 -1.8705
H -3.6407 1.7255 -1.3150
H -5.7944 0.9918 -0.1709
H -2.7085 -1.9506 2.4360
H -0.5173 -2.6862 2.8563
H 2.9702 -1.0974 0.4677
H 2.9178 1.7078 -2.7745

**CC(=O)[C@H](O)c1ccc(F)cc1, C9H9FO2**

Rotational constants (GHz): 2.045, 0.517, 0.486

21
CC(=O)[C@H](O)c1ccc(F)cc1
C 0.1813 -1.2973 2.1723
C 1.0155 -1.6566 0.9798
O 2.1517 -2.0693 1.0709
C 0.4024 -1.4884 -0.4138
O 1.3485 -1.8403 -1.3816
C -0.0908 -0.0731 -0.6062
C -1.4371 0.2412 -0.4530
C -1.8827 1.5531 -0.5797
C -0.9539 2.5352 -0.8662
F -1.3721 3.8045 -0.9942
C 0.3915 2.2562 -1.0346
C 0.8182 0.9416 -0.9016
H 0.6604 -1.6603 3.0758
H -0.8219 -1.7123 2.0801
H 0.0774 -0.2134 2.2209
H -0.4616 -2.1643 -0.4587
H 2.1107 -2.1762 -0.8873
H -2.1519 -0.5437 -0.2417
H -2.9247 1.8141 -0.4710
H 1.0787 3.0561 -1.2660
H 1.8604 0.6932 -1.0443

**COc1cccc2c1CCN(Cc1ccn[nH]1)C2, C14H17N3O**

Rotational constants (GHz): 0.987, 0.203, 0.179

35
COc1cccc2c1CCN(Cc1ccn[nH]1)C2
C 0.3411 -1.3738 -4.7133
O 0.2761 -1.2123 -3.3102
C -0.2990 -0.0693 -2.8451
C -0.7865 0.9433 -3.6604
C -1.3474 2.0777 -3.0724
C -1.4164 2.1947 -1.6969
C -0.9281 1.1693 -0.8816
C -0.3735 0.0282 -1.4459
C 0.1544 -1.0871 -0.5880
C -0.3215 -0.9528 0.8450
N -0.1148 0.4148 1.3112
C -0.3151 0.5180 2.7498
C 0.7956 -0.1491 3.4879
C 0.8422 -0.8888 4.6494
C 2.2063 -1.2054 4.8149
N 2.9515 -0.7116 3.8319
N 2.0692 -0.0680 3.0466
C -1.0298 1.3052 0.6143
H -0.6558 -1.3681 -5.1567
H 0.8077 -2.3386 -4.8812
H 0.9466 -0.5916 -5.1737
H -0.7334 0.8692 -4.7351
H -1.7223 2.8704 -3.7041
H -1.8422 3.0812 -1.2452
H -0.1582 -2.0471 -0.9989
H 1.2464 -1.0799 -0.6142
H 0.2340 -1.6309 1.4918
H -1.3886 -1.2210 0.9194
H -0.3439 1.5797 3.0054
H -1.2743 0.0824 3.0683
H 0.0142 -1.1587 5.2795
H 2.6739 -1.7752 5.5990
H 2.3654 0.3561 2.1861
H -2.0721 1.1062 0.9211
H -0.8018 2.3328 0.9014